Bond strengths (calculated, isolated molecules, 298.15 K, machine-learned potential, ±0.02 eV):

CS(=O)(=O)c1cnc(Cl)nc1:

{"bond": "C-S", "radicals_formed": "methyl radical ([CH3]) + O=[S](=O)c1cnc(Cl)nc1", "bond_dissociation_enthalpy_ev": 3.167}
{"bond": "C-S", "radicals_formed": "C[S](=O)=O + Clc1nc[c]cn1", "bond_dissociation_enthalpy_ev": 3.551}
{"bond": "C-Cl", "radicals_formed": "CS(=O)(=O)c1cn[c]nc1 + chlorine atom ([Cl])", "bond_dissociation_enthalpy_ev": 4.052}
{"bond": "C-H", "radicals_formed": "[CH2]S(=O)(=O)c1cnc(Cl)nc1 + hydrogen atom ([H])", "bond_dissociation_enthalpy_ev": 4.529}
{"bond": "C-H", "radicals_formed": "CS(=O)(=O)c1[c]nc(Cl)nc1 + hydrogen atom ([H])", "bond_dissociation_enthalpy_ev": 4.715}

N#CC1CCN(C#N)C1:

{"bond": "C-H", "radicals_formed": "N#C[C]1CCN(C#N)C1 + hydrogen atom ([H])", "bond_dissociation_enthalpy_ev": 3.890}
{"bond": "C-H", "radicals_formed": "N#CC1[CH]N(C#N)CC1 + hydrogen atom ([H])", "bond_dissociation_enthalpy_ev": 4.035}
{"bond": "C-H", "radicals_formed": "N#CC1C[CH]N(C#N)C1 + hydrogen atom ([H])", "bond_dissociation_enthalpy_ev": 4.043}
{"bond": "C-H", "radicals_formed": "N#CC1[CH]CN(C#N)C1 + hydrogen atom ([H])", "bond_dissociation_enthalpy_ev": 4.312}
{"bond": "C-N", "radicals_formed": "N#CC1CC[N]C1 + [C]#N", "bond_dissociation_enthalpy_ev": 4.593}
{"bond": "C-C", "radicals_formed": "[C]#N + N#CN1C[CH]CC1", "bond_dissociation_enthalpy_ev": 5.022}